A distorted molecule, calculated positions (Å) and forces (kJ/mol/Å, ±0.9). Atoms in the order of the SMILES, hydrogens last

COCC=C=CC(C)(C)C:

Energy above the relaxed shape: 1142.5 kJ/mol

atom x y z Fx Fy Fz
C1 -0.189 1.508 3.845 -323.1 -295.2 -1057.6
O2 -0.563 0.123 3.873 141.0 -74.4 310.1
C3 -0.645 -0.717 2.780 385.2 2882.8 -940.0
C4 0.535 -0.499 1.597 -13.1 -248.0 673.1
C5 0.487 0.147 0.520 28.2 -22.7 0.9
C6 0.631 0.664 -0.638 -867.2 -2470.2 -35.2
C7 0.214 -0.138 -1.842 -198.3 -189.7 -194.0
C8 1.346 -0.337 -2.893 -213.3 547.5 -200.5
C9 -0.347 -1.605 -1.602 -79.1 645.5 -574.3
C10 -1.072 0.558 -2.520 63.3 -330.5 385.4
H11 -1.219 2.013 3.526 207.6 -42.0 -10.2
H12 0.646 1.651 2.981 -195.7 -2.5 193.1
H13 0.026 2.026 4.606 205.3 216.5 653.9
H14 -0.797 -1.484 2.879 -454.2 -2436.1 434.5
H15 -1.403 -0.211 2.039 -7.3 -130.9 153.6
H16 1.398 -0.862 2.193 34.9 15.3 -159.2
H17 0.880 1.400 -0.672 838.1 2552.5 -204.2
H18 2.185 -0.781 -2.497 176.8 -111.2 65.4
H19 1.690 1.022 -3.064 -57.7 -393.2 -6.0
H20 0.987 -0.768 -3.930 75.5 88.0 214.8
H21 -0.601 -1.856 -2.618 -4.6 -71.3 -21.7
H22 0.300 -2.154 -1.239 615.3 -539.0 321.3
H23 -1.157 -1.640 -1.073 -456.2 11.4 309.4
H24 -0.812 1.487 -2.598 139.4 544.4 -144.7
H25 -1.450 0.124 -3.384 -35.0 -83.1 -144.6
H26 -1.839 0.646 -1.736 -5.8 -64.2 -23.0